Computed electron affinities of radicals (gas phase, 298.15 K, ±0.5 kcal/mol):

radical	anion	electron affinity (kcal/mol)
CSc1oc([NH])cc1C1CC1	CSc1oc([NH-])cc1C1CC1	34.1